Distorted molecules, computed positions (Å), relaxed positions (Å), forces (eV/Å, ±0.009) and work on the way back, half of force times distance (eV). Atoms in the order of the SMILES, hydrogens last

**C=C(/C=C/c1ccncc1)c1ccc(C#N)cc1**

30
positions, relaxed positions, forces, work
C -2.843 -1.457 0.678 -2.814 -1.438 0.699 -3.509 6.059 3.118 0.039
C -1.750 -0.830 0.554 -1.674 -0.760 0.482 7.068 4.042 -0.759 0.437
C -0.477 -1.358 -0.102 -0.541 -1.419 -0.160 -2.484 -4.757 -0.210 0.231
C 0.649 -0.792 -0.586 0.581 -0.806 -0.574 -3.761 2.299 2.517 0.127
C 1.707 -1.513 -1.101 1.712 -1.457 -1.237 3.746 1.327 -3.727 0.300
C 1.701 -2.822 -1.681 1.712 -2.791 -1.650 1.416 8.237 2.774 0.178
C 2.798 -3.114 -2.274 2.842 -3.310 -2.263 -2.781 -14.118 -2.532 1.308
N 3.946 -2.741 -2.413 3.960 -2.613 -2.494 5.849 3.679 -1.324 0.330
C 3.924 -1.477 -2.143 3.956 -1.338 -2.102 -0.382 5.317 2.365 0.412
C 2.859 -0.715 -1.518 2.874 -0.724 -1.483 -0.431 -3.464 0.375 0.019
C -1.511 0.582 0.990 -1.569 0.664 0.890 -4.586 3.292 -2.626 0.399
C -2.514 1.679 0.493 -2.504 1.595 0.435 -1.383 -7.539 -3.248 0.404
C -2.344 2.938 0.718 -2.436 2.923 0.833 -2.665 5.497 1.790 0.184
C -1.483 3.413 1.741 -1.422 3.333 1.698 -0.123 -4.137 -2.810 0.222
C -1.201 4.630 2.121 -1.343 4.705 2.110 -1.993 16.283 4.018 0.730
N -1.358 5.920 2.443 -1.276 5.812 2.441 1.679 -10.202 -2.509 0.622
C -0.598 2.505 2.090 -0.481 2.411 2.163 6.261 -2.971 4.187 0.659
C -0.517 1.182 1.669 -0.556 1.089 1.755 0.162 -3.210 1.047 0.191
H -3.716 -0.942 1.097 -3.662 -0.972 1.179 0.399 -0.484 -0.087 0.014
H -2.891 -2.333 0.384 -2.908 -2.474 0.404 -0.899 -8.285 -2.722 0.565
H -0.667 -2.608 -0.291 -0.661 -2.484 -0.319 0.930 3.412 0.581 0.206
H 0.626 0.338 -0.502 0.688 0.260 -0.413 0.759 -1.406 -0.182 0.070
H 0.908 -3.290 -1.486 0.848 -3.425 -1.512 -5.702 -4.678 0.644 0.478
H 2.846 -4.408 -2.569 2.854 -4.343 -2.589 -0.906 3.162 0.443 0.095
H 4.750 -0.842 -2.215 4.861 -0.778 -2.292 1.840 0.256 -0.684 0.137
H 2.992 0.313 -1.188 2.935 0.315 -1.191 0.026 -0.259 -0.343 0.000
H -3.422 1.277 -0.317 -3.283 1.274 -0.243 2.725 1.278 2.576 0.283
H -3.131 3.712 0.539 -3.158 3.642 0.475 0.605 -0.927 -0.890 0.053
H 0.299 2.620 2.884 0.296 2.735 2.839 -2.310 0.806 -1.770 0.090
H 0.126 0.381 2.100 0.169 0.373 2.118 0.448 1.492 -0.013 0.004

Sum of the work: 8.787 eV. Energy above the relaxed shape: 9.259 eV

**OCC/C=C(\O)CBr**

17
positions, relaxed positions, forces, work
O 0.912 -1.897 0.584 0.912 -1.897 0.584 0.115 0.157 -0.405 0.000
C 0.842 -1.702 -0.832 0.842 -1.702 -0.832 2.722 1.851 -0.792 0.000
C -0.442 -0.950 -1.127 -0.442 -0.950 -1.127 0.290 0.214 -0.108 0.000
C -0.428 0.492 -0.703 -0.428 0.492 -0.703 -0.052 0.022 0.081 0.000
C -0.530 0.917 0.565 -0.530 0.917 0.565 -0.010 0.003 -0.062 0.000
O -0.613 0.114 1.652 -0.613 0.114 1.652 -0.003 -0.024 0.017 0.000
C -0.609 2.355 0.915 -0.609 2.355 0.915 0.017 -0.013 -0.009 0.000
Br 1.038 2.961 1.785 1.038 2.961 1.785 -0.006 0.000 -0.003 0.000
H 1.823 -2.034 0.846 1.823 -2.034 0.846 0.001 -0.037 -0.024 0.000
H 1.963 -0.957 -1.280 1.704 -1.129 -1.177 -3.418 -2.287 1.304 0.706
H 0.839 -2.674 -1.331 0.839 -2.674 -1.331 0.297 0.166 -0.061 0.000
H -1.258 -1.484 -0.632 -1.258 -1.484 -0.632 0.032 -0.056 0.052 0.000
H -0.633 -1.007 -2.199 -0.633 -1.007 -2.199 0.017 -0.013 0.015 0.000
H -0.336 1.250 -1.467 -0.336 1.250 -1.467 0.010 -0.006 -0.029 0.000
H -0.181 -0.729 1.439 -0.181 -0.729 1.439 -0.007 0.023 0.010 0.000
H -1.394 2.539 1.641 -1.394 2.539 1.641 -0.007 0.004 0.005 0.000
H -0.734 2.980 0.039 -0.734 2.980 0.039 0.002 -0.004 0.007 0.000

Sum of the work: 0.706 eV. Energy above the relaxed shape: 0.961 eV

**C=CC/C=C/OCCc1ccccc1**

30
positions, relaxed positions, forces, work
C 0.776 5.172 1.556 0.806 5.134 1.623 1.704 -4.190 2.826 0.200
C 0.509 3.900 2.231 0.588 3.981 2.253 3.517 7.002 -2.248 0.398
C -0.788 3.328 2.273 -0.723 3.250 2.248 -0.613 -2.446 -3.237 0.116
C -0.637 1.981 1.528 -0.607 1.883 1.637 -1.333 -5.163 5.621 0.539
C -0.820 0.697 2.329 -0.848 0.776 2.345 0.233 11.574 -0.958 0.446
O -0.814 -0.448 1.898 -0.777 -0.512 1.931 0.205 -5.614 -1.966 0.151
C -0.420 -0.585 0.545 -0.401 -0.710 0.578 3.314 -4.381 1.659 0.333
C -0.304 -2.191 0.380 -0.380 -2.203 0.317 -3.581 2.144 -3.972 0.248
C 0.062 -2.511 -1.107 0.007 -2.488 -1.107 -0.958 1.418 0.625 0.043
C 1.377 -2.612 -1.466 1.348 -2.618 -1.468 3.868 -0.519 0.910 -0.055
C 1.918 -2.887 -2.768 1.711 -2.842 -2.791 -12.948 0.113 1.850 1.321
C 0.630 -3.038 -3.564 0.734 -2.934 -3.776 8.903 -0.483 -6.122 1.087
C -0.662 -2.860 -3.248 -0.606 -2.802 -3.429 3.028 -3.610 -13.588 1.210
C -0.916 -2.449 -2.172 -0.964 -2.579 -2.104 -4.844 2.829 16.926 0.508
H 0.015 5.725 1.066 0.017 5.622 1.064 -0.417 0.368 -0.425 -0.019
H 1.862 5.529 1.615 1.769 5.621 1.653 -1.915 -0.296 -0.327 0.069
H 1.417 3.560 2.750 1.395 3.510 2.802 -0.893 -0.579 -0.109 0.021
H -1.492 3.789 1.565 -1.457 3.847 1.702 0.116 0.889 0.884 0.088
H -1.127 3.275 3.263 -1.090 3.150 3.274 -0.970 -0.548 1.209 0.023
H -0.341 1.886 0.529 -0.304 1.831 0.600 0.308 0.466 -1.259 -0.052
H -1.082 0.872 3.360 -1.145 0.824 3.385 -0.075 -0.433 0.307 0.017
H 0.631 -0.187 0.408 0.585 -0.273 0.397 -1.395 0.059 -0.026 0.030
H -1.142 -0.253 -0.103 -1.119 -0.213 -0.083 -1.511 1.273 -1.510 -0.007
H 0.304 -2.639 1.043 0.327 -2.669 1.004 2.585 -1.052 2.147 0.004
H -1.313 -2.643 0.595 -1.367 -2.613 0.533 0.732 0.661 -0.291 -0.001
H 2.167 -2.539 -0.672 2.112 -2.553 -0.704 -0.977 0.043 -0.328 0.032
H 2.850 -2.812 -3.000 2.755 -2.947 -3.054 5.282 0.022 -1.861 -0.202
H 0.867 -3.113 -4.800 1.014 -3.112 -4.805 -0.750 -0.198 3.375 -0.064
H -1.293 -2.875 -4.106 -1.372 -2.877 -4.188 -0.878 -0.309 -0.144 0.041
H -1.963 -2.492 -1.836 -2.009 -2.485 -1.837 0.261 0.957 0.029 -0.003

Sum of the work: 6.522 eV. Energy above the relaxed shape: 6.517 eV

**OCC/C=C(\O)Cc1ccco1**

24
positions, relaxed positions, forces, work
O 2.445 0.210 1.273 2.254 0.246 1.275 -6.462 -3.187 1.132 0.561
C 1.707 1.030 2.339 1.769 1.126 2.288 10.608 10.530 -12.890 1.163
C 0.870 2.091 1.641 0.836 2.177 1.699 -2.216 2.740 0.722 0.176
C -0.428 1.555 0.909 -0.335 1.563 0.990 3.238 0.927 3.509 0.296
C -0.190 1.104 -0.298 -0.278 1.096 -0.264 -3.961 -1.380 -1.273 0.158
O 0.897 1.265 -1.079 0.841 1.113 -1.040 1.727 -0.953 1.619 0.056
C -1.436 0.405 -0.978 -1.438 0.475 -0.979 6.628 3.966 -3.202 0.134
C -1.222 -0.918 -1.267 -1.183 -0.955 -1.303 2.266 -8.977 -4.482 0.291
C -1.208 -1.894 -2.509 -1.265 -1.683 -2.444 -2.028 8.338 1.464 0.985
C -0.941 -3.143 -2.151 -0.895 -3.025 -2.098 2.049 -0.593 3.682 0.110
C -0.442 -3.037 -0.746 -0.612 -3.004 -0.776 -2.400 -0.071 -2.085 0.234
O -0.740 -1.701 -0.264 -0.781 -1.750 -0.268 0.469 -2.565 -0.568 0.054
H 1.503 -0.543 1.172 1.554 -0.386 1.085 4.472 2.764 -0.298 0.344
H 1.290 0.587 2.951 1.261 0.556 3.069 -6.744 -8.076 10.594 0.848
H 2.593 1.712 2.603 2.648 1.597 2.725 -1.230 -1.495 0.972 0.111
H 1.531 2.831 0.973 1.413 2.795 1.005 -1.479 -1.834 1.419 0.143
H 0.404 2.757 2.528 0.492 2.834 2.498 1.337 -1.100 -1.760 0.043
H -1.240 1.379 1.664 -1.274 1.461 1.517 0.434 -0.099 -1.726 0.115
H 1.696 1.026 -0.480 1.616 1.129 -0.463 -1.517 0.619 -1.272 0.082
H -2.276 0.495 -0.551 -2.331 0.575 -0.361 -5.932 1.141 4.389 0.626
H -1.586 1.026 -1.849 -1.614 1.003 -1.916 0.045 -0.278 -0.947 0.034
H -1.453 -1.343 -3.448 -1.548 -1.308 -3.411 0.084 -1.340 0.619 -0.016
H -1.049 -3.919 -2.889 -0.841 -3.880 -2.748 0.551 -0.660 0.596 0.086
H -0.371 -3.914 -0.057 -0.290 -3.754 -0.077 0.060 1.582 -0.213 0.131

Sum of the work: 6.766 eV. Energy above the relaxed shape: 6.776 eV

**O=C(/C=C/[C@H](O)S)C(F)F**

16
positions, relaxed positions, forces, work
O -0.889 -0.595 2.356 -0.889 -0.595 2.356 0.006 0.003 0.026 0.000
C -1.128 -0.718 1.175 -1.128 -0.718 1.175 -0.015 -0.006 -0.035 0.000
C -0.385 -0.059 0.084 -0.385 -0.059 0.084 0.024 0.007 0.011 0.000
C 0.642 0.744 0.373 0.642 0.744 0.373 -0.013 -0.003 0.010 0.000
C 1.467 1.437 -0.653 1.467 1.437 -0.653 -0.124 -0.065 0.047 0.000
O 0.902 1.249 -1.920 0.902 1.249 -1.920 -5.741 -2.564 6.135 0.000
S 3.199 0.870 -0.551 3.199 0.870 -0.551 0.008 0.014 -0.026 0.000
C -2.283 -1.622 0.747 -2.283 -1.622 0.747 0.005 -0.008 -0.004 0.000
F -3.154 -0.911 -0.009 -3.154 -0.911 -0.009 -0.002 -0.002 0.009 0.000
F -1.798 -2.623 -0.030 -1.798 -2.623 -0.030 0.001 0.010 0.006 0.000
H -0.692 -0.238 -0.936 -0.692 -0.238 -0.936 0.001 0.003 -0.005 0.000
H 0.923 0.906 1.406 0.923 0.906 1.406 0.003 0.000 0.004 0.000
H 1.542 2.499 -0.400 1.542 2.499 -0.400 -0.006 0.009 -0.010 0.000
H 1.467 1.500 -2.497 1.543 1.534 -2.575 5.863 2.615 -6.171 0.508
H 2.911 -0.431 -0.671 2.911 -0.431 -0.671 -0.009 -0.017 0.005 0.000
H -2.802 -2.045 1.603 -2.802 -2.045 1.603 0.002 0.004 -0.003 0.000

Sum of the work: 0.508 eV. Energy above the relaxed shape: 0.443 eV